**Tautomers (computed, gas phase, 298.15 K, ±2 kJ/mol)**

tautomer A: tautomer B | ΔH (A to B) (kJ/mol) | ΔG (A to B) (kJ/mol) | B at equilibrium (%)
CN(C)C=C(O)c1cccc(C=O)c1: CN(C)CC(=O)c1cccc(C=O)c1 | -21 | -21 | >99
CN(C)C=C(O)c1cccc(CN)c1: CN(C)CC(=O)c1cccc(CN)c1 | -23 | -22 | >99
CN(C)C=C(O)c1cccc(Cl)c1: CN(C)CC(=O)c1cccc(Cl)c1 | -22 | -21 | >99
CN(C)C=C(O)c1cccc(F)c1: CN(C)CC(=O)c1cccc(F)c1 | -21 | -20 | >99
CN(C)C=C(O)c1cccc(N)c1: CN(C)CC(=O)c1cccc(N)c1 | -23 | -23 | >99
CN(C)CC(=O)C1=CC=CC(=O)C1: CN(C)CC(=O)c1cccc(O)c1 | -73 | -69 | >99
CN(C)C=C(O)c1cccc(O)c1: CN(C)CC(=O)c1cccc(O)c1 | -23 | -22 | >99
CN(C)C=C(O)C1=CC=CC(=O)C1: CN(C)CC(=O)c1cccc(O)c1 | -87 | -83 | >99